Bond lengths and angles, calculated (gas phase, atoms numbered as in the SMILES, hydrogens last):

C=C[C@H]1CC[C@H](S(=O)(=O)Nc2nncs2)[C@H](OC(F)(F)F)S1:

bond: length (Å)
C1=C2: 1.331
C2-C3: 1.496
C3-C4: 1.524
C4-C5: 1.525
C5-C6: 1.527
C6-S7: 1.799
S7=O8: 1.426
S7=O9: 1.420
S7-N10: 1.656
N10-C11: 1.393
C11:N12: 1.301
N12:N13: 1.370
N13:C14: 1.297
C14:S15: 1.723
C6-C16: 1.524
C16-O17: 1.438
O17-C18: 1.342
C18-F19: 1.348
C18-F20: 1.316
C18-F21: 1.330
C16-S22: 1.802
S22-C3: 1.827
S15:C11: 1.723

angle: value (degrees)
C1-C2-C3: 123.7
C2-C3-C4: 111.6
C2-C3-S22: 106.3
C4-C3-S22: 111.5
C3-C4-C5: 113.4
C4-C5-C6: 111.4
C5-C6-S7: 108.3
C5-C6-C16: 113.1
S7-C6-C16: 114.0
C6-S7-O8: 105.8
C6-S7-O9: 110.8
C6-S7-N10: 104.9
O8-S7-O9: 122.1
O8-S7-N10: 106.5

C=C[C@H]1CC[C@H](S(=O)(=O)Nc2nncs2)[C@@H](OC(F)(F)F)S1:

bond: length (Å)
C1=C2: 1.330
C2-C3: 1.500
C3-C4: 1.526
C4-C5: 1.523
C5-C6: 1.531
C6-S7: 1.803
S7=O8: 1.426
S7=O9: 1.423
S7-N10: 1.647
N10-C11: 1.393
C11:N12: 1.300
N12:N13: 1.371
N13:C14: 1.296
C14:S15: 1.724
C6-C16: 1.519
C16-O17: 1.427
O17-C18: 1.355
C18-F19: 1.329
C18-F20: 1.323
C18-F21: 1.327
C16-S22: 1.818
S22-C3: 1.815
S15:C11: 1.726

angle: value (degrees)
C1-C2-C3: 126.9
C2-C3-C4: 111.0
C2-C3-S22: 110.6
C4-C3-S22: 110.7
C3-C4-C5: 113.1
C4-C5-C6: 112.7
C5-C6-S7: 107.8
C5-C6-C16: 111.0
S7-C6-C16: 110.9
C6-S7-O8: 107.1
C6-S7-O9: 108.1
C6-S7-N10: 106.8
O8-S7-O9: 122.2
O8-S7-N10: 105.7